**Reaction enthalpies from bond strengths (calculated, isolated molecules, 298.15 K, bond dissociation enthalpies in kcal/mol, from a machine-learned potential, ±0.7 kcal/mol)**

CC(=O)Nc1ccc2c([N+](=O)[O-])c[nH]c2c1 + chlorine (ClCl) -> O=C(CCl)Nc1ccc2c([N+](=O)[O-])c[nH]c2c1 + hydrogen chloride (Cl); broken C-H in CC(=O)Nc1ccc2c([N+](=O)[O-])c[nH]c2c1 97.8, Cl-Cl in chlorine (ClCl) 57.8; formed C-Cl in O=C(CCl)Nc1ccc2c([N+](=O)[O-])c[nH]c2c1 79.5, H-Cl in hydrogen chloride (Cl) 103.0; ΔH 155.6 - 182.5 = -26.9 kcal/mol